Computed bonds broken and formed (isolated molecules, 298.15 K, bond dissociation enthalpies in kJ/mol, from a machine-learned potential, ±1.9 kJ/mol)

C#CC=CCN + hydrogen peroxide, OO → C#CC=CO + NCO: ΔH -257 kJ/mol
  broken: C-C in C#CC=CCN 402, O-O in hydrogen peroxide, OO 210
  formed: C-O in C#CC=CO 482, C-O in NCO 387